# Enthalpies of homolysis, calculated (gas phase, 298.15 K, ±0.5 kcal/mol)

## C=CCC(=O)OCC(C)(C)C

{"bond": "C-H", "radicals_formed": "[CH]=CCC(=O)OCC(C)(C)C + [H]", "enthalpy_of_homolysis_kcal_per_mol": 111.2}
{"bond": "C-H", "radicals_formed": "C=[C]CC(=O)OCC(C)(C)C + [H]", "enthalpy_of_homolysis_kcal_per_mol": 109.1}
{"bond": "C-H", "radicals_formed": "[CH2]C(C)(C)COC(=O)CC=C + [H]", "enthalpy_of_homolysis_kcal_per_mol": 102.6}
{"bond": "C-O", "radicals_formed": "C=CC[C]=O + CC(C)(C)C[O]", "enthalpy_of_homolysis_kcal_per_mol": 99.3}
{"bond": "C-H", "radicals_formed": "C=CCC(=O)O[CH]C(C)(C)C + [H]", "enthalpy_of_homolysis_kcal_per_mol": 98.8}
{"bond": "C-C", "radicals_formed": "[CH]=C + [CH2]C(=O)OCC(C)(C)C", "enthalpy_of_homolysis_kcal_per_mol": 96.3}
{"bond": "C-O", "radicals_formed": "C=CCC([O])=O + [CH2]C(C)(C)C", "enthalpy_of_homolysis_kcal_per_mol": 90.9}
{"bond": "C-C", "radicals_formed": "C=CCC(=O)OC[C](C)C + [CH3]", "enthalpy_of_homolysis_kcal_per_mol": 87.9}
{"bond": "C-C", "radicals_formed": "[CH2]OC(=O)CC=C + C[C](C)C", "enthalpy_of_homolysis_kcal_per_mol": 87.7}
{"bond": "C-H", "radicals_formed": "C=C[CH]C(=O)OCC(C)(C)C + [H]", "enthalpy_of_homolysis_kcal_per_mol": 81.4}
{"bond": "C-C", "radicals_formed": "[CH2]C=C + CC(C)(C)CO[C]=O", "enthalpy_of_homolysis_kcal_per_mol": 78.0}

## C=CCC(=O)OCC(C)=O

{"bond": "C-H", "radicals_formed": "[CH]=CCC(=O)OCC(C)=O + [H]", "enthalpy_of_homolysis_kcal_per_mol": 111.3}
{"bond": "C-H", "radicals_formed": "C=[C]CC(=O)OCC(C)=O + [H]", "enthalpy_of_homolysis_kcal_per_mol": 108.9}
{"bond": "C-O", "radicals_formed": "C=CC[C]=O + CC(=O)C[O]", "enthalpy_of_homolysis_kcal_per_mol": 99.3}
{"bond": "C-H", "radicals_formed": "[CH2]C(=O)COC(=O)CC=C + [H]", "enthalpy_of_homolysis_kcal_per_mol": 96.8}
{"bond": "C-C", "radicals_formed": "[CH]=C + [CH2]C(=O)OCC(C)=O", "enthalpy_of_homolysis_kcal_per_mol": 96.6}
{"bond": "C-H", "radicals_formed": "C=CCC(=O)O[CH]C(C)=O + [H]", "enthalpy_of_homolysis_kcal_per_mol": 90.4}
{"bond": "C-C", "radicals_formed": "C=CCC(=O)OC[C]=O + [CH3]", "enthalpy_of_homolysis_kcal_per_mol": 85.7}
{"bond": "C-O", "radicals_formed": "C=CCC([O])=O + [CH2]C(C)=O", "enthalpy_of_homolysis_kcal_per_mol": 82.5}
{"bond": "C-C", "radicals_formed": "[CH2]OC(=O)CC=C + C[C]=O", "enthalpy_of_homolysis_kcal_per_mol": 82.0}
{"bond": "C-H", "radicals_formed": "C=C[CH]C(=O)OCC(C)=O + [H]", "enthalpy_of_homolysis_kcal_per_mol": 81.9}
{"bond": "C-C", "radicals_formed": "[CH2]C=C + CC(=O)CO[C]=O", "enthalpy_of_homolysis_kcal_per_mol": 80.2}